## Reaction energies, computed (gas phase, 298.15 K, ±3 kJ/mol)

reaction: type | heat of reaction (kJ/mol)
CP(C)COC(=S)CC1CO1 + O (water) ⇌ CP(C)COC(=S)CC(O)CO: opening of the epoxide with water | -99.1